Interaction energies, calculated (gas phase, molecules kept rigid in the shapes that they have in contact, zero with the same shapes far apart, from a machine-learned potential, ±0.1 kcal/mol)

**C#CCCCBr and c1ccncc1, Br···H**

| distance (Å) | interaction energy (kcal/mol) |
| --- | --- |
| 2.59 | -2.9 |
| 2.79 | -4.8 |
| 2.99 | -5.3 |
| 3.19 | -5.0 |
| 3.39 | -4.5 |
| 3.69 | -3.6 |
| 3.99 | -2.8 |
| 4.49 | -1.8 |
| 4.99 | -1.2 |
| 5.99 | -0.6 |
| 6.99 | -0.3 |
| 8.99 | -0.1 |

**N=C=NCCN and O=c1cc[nH]c(=O)[nH]1, N···H**

| distance (Å) | interaction energy (kcal/mol) |
| --- | --- |
| 1.48 | -8.9 |
| 1.68 | -14.1 |
| 1.88 | -15.3 |
| 2.08 | -14.7 |
| 2.28 | -13.2 |
| 2.58 | -10.8 |
| 2.88 | -8.4 |
| 3.38 | -5.4 |
| 3.88 | -3.4 |
| 4.88 | -1.4 |
| 5.88 | -0.6 |
| 7.88 | -0.1 |

**NCBCCF and C=C, B···C**

| distance (Å) | interaction energy (kcal/mol) |
| --- | --- |
| 2.72 | -1.8 |
| 2.92 | -2.9 |
| 3.12 | -3.1 |
| 3.32 | -3.0 |
| 3.52 | -2.7 |
| 3.82 | -2.1 |
| 4.12 | -1.6 |
| 4.62 | -1.0 |
| 5.12 | -0.6 |
| 6.12 | -0.2 |
| 7.12 | -0.1 |
| 9.12 | 0.0 |